# Computed electron affinities of radicals (isolated molecules, 298.15 K, machine-learned potential, ±0.03 eV)

radical: anion | electron affinity (eV)
- [NH]C(=O)CC(=O)CCc1ccccc1: [NH-]C(=O)CC(=O)CCc1ccccc1 | 3.362
- NC(=O)[CH]C(=O)CCc1ccccc1: NC(=O)[CH-]C(=O)CCc1ccccc1 | 2.937
- NC(=O)CC(=O)[CH]Cc1ccccc1: NC(=O)CC(=O)[CH-]Cc1ccccc1 | 2.577
- NC(=O)CC(=O)COS([O])(=O)=O: NC(=O)CC(=O)COS(=O)(=O)[O-] | 5.588